Electron affinities of radicals (computed, gas phase, 298.15 K, machine-learned potential, ±1.9 kJ/mol)

| radical | anion | electron affinity (kJ/mol) |
| --- | --- | --- |
| NC(=O)[C]1CC(N)C1 | NC(=O)[C-]1CC(N)C1 | 132 |
| C#CCC(=O)[CH]C | C#CCC(=O)[CH-]C | 176 |
| C#C[CH]C(=O)CC | C#C[CH-]C(=O)CC | 199 |
| Cc1ccncc1C[O] | Cc1ccncc1C[O-] | 224 |
| CS(=O)[CH]OC=CC=O | CS(=O)[CH-]OC=CC=O | 228 |
| [CH2]S(=O)COC=CC=O | [CH2-]S(=O)COC=CC=O | 238 |
| CC(=O)C(=O)[CH]Cl | CC(=O)C(=O)[CH-]Cl | 244 |
| [CH2]C(=O)C(=O)CCl | [CH2-]C(=O)C(=O)CCl | 258 |
| [NH]C(=O)C1CC(N)C1 | [NH-]C(=O)C1CC(N)C1 | 282 |
| [C]#CCC(=O)CC | [C-]#CCC(=O)CC | 314 |